## Geometry (computed, gas phase, Å, at the energy minimum)

19
C8H9NO
H 2.793 0.356 -0.937
N 0.951 -1.398 -0.571
C -2.440 -1.487 0.623
H -3.879 -2.996 0.886
H 1.368 2.068 1.208
H 2.249 2.672 -1.708
C 2.075 1.982 0.396
H 0.535 2.460 -1.129
C -2.879 -2.748 0.567
H -2.247 -3.544 0.203
C 1.900 0.815 -0.542
H -3.078 -0.694 0.988
C 0.796 -0.124 -0.306
C -0.507 0.144 0.201
C -1.111 -1.074 0.215
H 3.084 2.278 0.635
H -0.929 1.084 0.507
O -0.261 -2.010 -0.241
C 1.578 2.216 -0.996
SMILES: C=Cc1cc(C2CC2)no1

20
C8H9NO2
C 0.307 -0.494 0.655
H -4.467 2.418 0.228
C 2.267 -1.420 -1.705
H 1.619 -2.137 0.831
H 2.651 -2.432 -1.569
H -2.106 2.852 0.674
C 1.687 -1.051 0.771
C -2.461 1.847 0.490
C -3.753 1.610 0.246
H 1.198 -1.509 -1.898
C 2.505 -0.635 -0.446
O 3.281 0.291 -0.384
C -1.444 0.814 0.528
H 0.506 1.725 0.952
O -1.822 -0.460 0.308
C -0.103 0.862 0.752
N -0.702 -1.285 0.388
H -4.113 0.608 0.062
H 2.771 -0.948 -2.542
H 2.180 -0.658 1.658
SMILES: C=Cc1cc(CC(C)=O)no1

16
C6H7NO2
C 2.376 -0.314 1.264
H 2.196 -0.354 2.337
H -2.618 -1.057 -2.117
H -0.126 1.405 1.213
H 2.973 -1.182 0.982
O 3.067 0.903 1.038
C -0.912 0.025 -0.297
C 1.079 -0.364 0.525
H 3.274 0.956 0.102
C -2.233 0.461 -0.705
H -2.596 1.353 -0.213
C -0.022 0.530 0.598
C -2.975 -0.166 -1.622
H -3.952 0.207 -1.888
O -0.400 -1.083 -0.871
N 0.868 -1.318 -0.347
SMILES: C=Cc1cc(CO)no1

17
C6H7NO2S
H 0.190 -2.035 0.170
C -0.540 -0.165 -0.819
S -1.945 -0.754 -1.757
H 4.043 0.500 2.316
C 2.382 -0.290 1.300
C 1.239 -0.110 0.428
C 0.298 -0.984 -0.027
H -4.047 0.291 -1.611
O -2.296 -2.058 -1.157
H 2.535 -1.300 1.653
H 3.061 1.708 1.314
O 0.990 1.125 -0.055
H -2.708 1.462 -1.386
N -0.149 1.082 -0.852
C -3.091 0.477 -1.128
C 3.207 0.696 1.662
H -3.170 0.355 -0.050
SMILES: C=Cc1cc([S@](C)=O)no1

24
C8H13NOSi
H 5.641 1.206 0.294
H 0.667 1.994 -0.022
H 3.469 2.306 0.133
H -2.121 1.503 1.412
H -1.689 -2.704 0.845
C 3.542 1.227 0.169
H -3.505 0.412 1.346
H 4.813 -0.451 0.294
C 0.994 0.970 0.028
H -2.094 -0.009 2.318
C -2.056 -2.237 -0.069
Si -1.668 -0.421 -0.084
H -3.325 0.342 -1.752
H -1.582 -2.742 -0.910
C 2.276 0.523 0.116
C 4.732 0.626 0.257
O 2.286 -0.820 0.158
H -1.809 -0.107 -2.536
C -2.415 0.452 1.384
C 0.198 -0.214 0.018
N 0.963 -1.280 0.096
H -3.133 -2.403 -0.131
H -1.947 1.439 -1.699
C -2.238 0.388 -1.665
SMILES: C=Cc1cc([Si](C)(C)C)no1